**Conformers (computed, isolated molecules, atoms numbered as in the SMILES, hydrogens last, ±0.4 kJ/mol)**

**CC(=O)NN1CC[C@H](C(N)=O)C1**

conformer: shape, energy above the lowest (kJ/mol)
1: C1-C2-N4-N5 176°; C2-N4-N5-C6 142°; C7-C8-C9-N10 -84°; C8-C9-N10-H22 178°, 0.00
2: C1-C2-N4-N5 178°; C2-N4-N5-C6 69°; C7-C8-C9-N10 -63°; C8-C9-N10-H22 6°; hydrogen bond N10-H···O3 2.01 Å, 1.14
3: C1-C2-N4-N5 1°; C2-N4-N5-C6 122°; C7-C8-C9-N10 -69°; C8-C9-N10-H22 179°, 3.67
4: C1-C2-N4-N5 178°; C2-N4-N5-C6 -61°; C7-C8-C9-N10 -73°; C8-C9-N10-H22 1°, 3.79
5: C1-C2-N4-N5 180°; C2-N4-N5-C6 -67°; C7-C8-C9-N10 126°; C8-C9-N10-H22 3°, 4.25

**CC(C)(C)[C@H]1CC[C@H](Oc2ccccc2)C1=O**

1: C1-C2-C5-C6 169°; C7-C8-O9-C10 157°; C8-O9-C10-C11 13°, 0.00
2: C1-C2-C5-C6 169°; C7-C8-O9-C10 154°; C8-O9-C10-C11 -161°, 0.06
3: C1-C2-C5-C6 50°; C7-C8-O9-C10 81°; C8-O9-C10-C11 179°, 3.15
4: C1-C2-C5-C6 57°; C7-C8-O9-C10 176°; C8-O9-C10-C11 -176°, 5.32

**Br[C@H]1O[C@H]1C1CCC1**

1: O3-C4-C5-C6 165°, 0.00
2: O3-C4-C5-C6 23°, 2.23
3: O3-C4-C5-C6 3°, 6.82
4: O3-C4-C5-C6 21°, 13.13

17
Br[C@H]1O[C@H]1C1CCC1 conformer 1, 0.00 kJ/mol
Br 1.423 -1.303 2.796
C 2.047 0.038 1.572
O 2.527 -0.389 0.336
C 1.294 0.378 0.369
C 0.041 -0.312 -0.043
C -1.294 0.380 0.318
C -1.840 -0.066 -1.057
C -0.379 -0.237 -1.529
H 2.651 0.758 2.105
H 1.416 1.390 -0.009
H 0.052 -1.342 0.308
H -1.805 0.043 1.217
H -1.172 1.463 0.360
H -2.471 0.631 -1.601
H -2.348 -1.026 -0.986
H -0.135 -1.083 -2.166
H -0.005 0.677 -1.991

17
Br[C@H]1O[C@H]1C1CCC1 conformer 2, 2.23 kJ/mol
Br 2.529 1.380 -1.409
C 1.038 2.200 -0.521
O -0.244 1.920 -0.992
C 0.130 1.436 0.324
C 0.168 -0.045 0.531
C 0.336 -1.020 -0.657
C -0.712 -1.937 0.008
C -1.192 -0.722 0.828
H 1.266 3.240 -0.336
H -0.352 1.990 1.124
H 0.886 -0.270 1.323
H -0.045 -0.570 -1.572
H 1.329 -1.421 -0.841
H -0.238 -2.681 0.647
H -1.435 -2.430 -0.636
H -1.469 -0.875 1.868
H -1.996 -0.195 0.313

17
Br[C@H]1O[C@H]1C1CCC1 conformer 3, 6.82 kJ/mol
Br -2.561 -1.887 0.594
C -2.152 -0.660 -0.826
O -1.822 0.651 -0.493
C -0.786 -0.204 -1.048
C 0.377 -0.585 -0.173
C 0.296 -0.057 1.282
C 1.140 1.159 0.847
C 1.595 0.349 -0.385
H -2.867 -0.790 -1.626
H -0.531 0.064 -2.069
H 0.560 -1.653 -0.294
H -0.693 0.134 1.687
H 0.845 -0.714 1.953
H 0.500 1.992 0.560
H 1.908 1.516 1.529
H 2.529 -0.179 -0.198
H 1.664 0.865 -1.342

17
Br[C@H]1O[C@H]1C1CCC1 conformer 4, 13.13 kJ/mol
Br -1.498 0.472 2.330
C 0.280 -0.260 2.291
O 0.455 -1.559 1.823
C 1.061 -0.468 1.075
C 0.614 -0.252 -0.342
C -0.743 -0.782 -0.856
C -0.856 0.495 -1.721
C 0.202 1.166 -0.815
H 0.759 -0.022 3.231
H 2.136 -0.420 1.222
H 1.405 -0.629 -0.992
H -0.724 -1.742 -1.365
H -1.492 -0.810 -0.072
H -1.831 0.971 -1.784
H -0.474 0.333 -2.727
H -0.262 1.729 -0.009
H 0.968 1.775 -1.290

**Br[C@H]1O[C@@H]1C1CCC1**

1: O3-C4-C5-C6 64°, 0.00
2: O3-C4-C5-C6 87°, 3.09
3: O3-C4-C5-C6 -29°, 4.66
4: O3-C4-C5-C6 -54°, 5.38

17
Br[C@H]1O[C@@H]1C1CCC1 conformer 1, 0.00 kJ/mol
Br -2.890 -2.983 -0.302
C -1.284 -1.942 -0.183
O -0.828 -1.352 -1.361
C -1.334 -0.492 -0.307
C -0.334 0.405 0.345
C 0.331 1.494 -0.531
C 1.643 1.241 0.242
C 1.078 -0.133 0.664
H -0.548 -2.450 0.423
H -2.299 -0.061 -0.550
H -0.787 0.852 1.232
H 0.409 1.150 -1.561
H -0.097 2.494 -0.511
H 2.572 1.254 -0.322
H 1.734 1.910 1.096
H 1.272 -0.480 1.676
H 1.361 -0.906 -0.051

17
Br[C@H]1O[C@@H]1C1CCC1 conformer 2, 3.09 kJ/mol
Br -2.279 -0.318 -3.454
C -0.643 -0.231 -2.458
O -0.062 1.026 -2.310
C -0.621 0.379 -1.136
C 0.339 -0.036 -0.078
C 0.741 0.996 1.002
C 0.713 -0.151 2.036
C -0.192 -0.937 1.062
H 0.013 -1.044 -2.737
H -1.545 0.840 -0.802
H 1.227 -0.474 -0.536
H -0.074 1.699 1.175
H 1.666 1.548 0.858
H 1.690 -0.621 2.127
H 0.327 0.065 3.028
H -0.053 -2.011 0.969
H -1.246 -0.728 1.253

17
Br[C@H]1O[C@@H]1C1CCC1 conformer 3, 4.66 kJ/mol
Br 3.135 -1.102 -2.336
C 1.732 -0.167 -1.421
O 0.423 -0.510 -1.757
C 0.916 -0.857 -0.435
C 0.282 -0.176 0.738
C -0.284 1.237 0.455
C -1.686 0.611 0.289
C -1.169 -0.659 1.001
H 1.961 0.888 -1.362
H 1.097 -1.922 -0.328
H 0.969 -0.261 1.581
H -0.216 1.865 1.341
H 0.118 1.780 -0.397
H -1.907 0.419 -0.758
H -2.522 1.133 0.747
H -1.401 -0.657 2.064
H -1.448 -1.622 0.577

17
Br[C@H]1O[C@@H]1C1CCC1 conformer 4, 5.38 kJ/mol
Br 1.344 -2.258 2.604
C 0.106 -1.469 1.368
O -1.099 -1.006 1.891
C -0.139 -0.033 1.407
C -0.521 0.792 0.218
C -0.965 -0.008 -1.025
C 0.473 0.103 -1.579
C 0.732 1.251 -0.576
H 0.051 -2.062 0.467
H 0.353 0.503 2.212
H -1.195 1.581 0.549
H -1.386 -0.997 -0.859
H -1.669 0.569 -1.622
H 1.072 -0.777 -1.350
H 0.583 0.333 -2.636
H 0.581 2.229 -1.027
H 1.680 1.249 -0.042

**C[S@](=O)CC(=O)/C=C/S(C)(=O)=O**

1: C1-S2-C4-C5 48°; S2-C4-C5-O6 -95°; C4-C5-C7-C8 -12°; C7-C8-S9-C10 117°, 0.00
2: C1-S2-C4-C5 -171°; S2-C4-C5-O6 96°; C4-C5-C7-C8 8°; C7-C8-S9-C10 -116°, 5.36
3: C1-S2-C4-C5 68°; S2-C4-C5-O6 -96°; C4-C5-C7-C8 -175°; C7-C8-S9-C10 -107°, 7.19
4: C1-S2-C4-C5 66°; S2-C4-C5-O6 -96°; C4-C5-C7-C8 175°; C7-C8-S9-C10 -111°, 7.36

**N#CC[C@H]1CCC=C1[C@H]1CO1**

1: C2-C3-C4-C5 -53°; C7-C8-C9-C10 43°, 0.00
2: C2-C3-C4-C5 60°; C7-C8-C9-C10 42°, 1.13
3: C2-C3-C4-C5 -55°; C7-C8-C9-C10 -72°, 3.60
4: C2-C3-C4-C5 -63°; C7-C8-C9-C10 -77°, 3.89
5: C2-C3-C4-C5 168°; C7-C8-C9-C10 35°, 4.60